Relaxed molecules, calculated positions (Å). Atoms in no particular order

C1: at (-0.344, 0.625, -0.739)
O2: at (0.306, -0.225, 0.229)
H3: at (1.044, -3.461, 0.209)
H4: at (-1.586, -0.134, -3.054)
C5: at (0.796, -2.498, 0.630)
C6: at (0.752, -2.375, 2.111)
C7: at (-2.216, -0.176, -2.175)
C8: at (0.553, -1.493, -0.208)
F9: at (-0.095, -3.350, 2.634)
H10: at (-0.749, 2.691, -0.941)
H11: at (1.732, -2.539, 2.560)
H12: at (0.225, 0.569, -1.674)
C13: at (1.120, 2.529, 0.106)
H14: at (-3.238, -0.494, -2.311)
H15: at (-0.893, 2.105, 0.715)
H16: at (1.773, 2.312, -0.748)
H17: at (-2.377, 0.103, -0.096)
C18: at (-1.744, 0.156, -0.975)
H19: at (1.109, 3.609, 0.243)
C20: at (-0.290, 2.040, -0.193)
O21: at (1.656, 1.988, 1.297)
H22: at (1.521, 1.037, 1.249)
H23: at (0.576, -1.619, -1.284)
H24: at (0.372, -1.403, 2.417)

Bonds of each atom but hydrogen, with their lengths:
C1: O2 1.443, H12 1.096, C18 1.495, C20 1.518
O2: C1 1.443, C8 1.364
C5: H3 1.080, C6 1.487, C8 1.331
C6: C5 1.487, F9 1.393, H11 1.090, H24 1.088
C7: H4 1.082, H14 1.079, C18 1.332
C8: O2 1.364, C5 1.331, H23 1.084
F9: C6 1.393
C13: H16 1.097, H19 1.089, C20 1.522, O21 1.414
C18: C1 1.495, C7 1.332, H17 1.084
C20: C1 1.518, H10 1.093, C13 1.522, H15 1.092
O21: C13 1.414, H22 0.962

Double bonds: C5=C8, C7=C18

SMILES: C=C[C@@H](CCO)O/C=C\CF

Atoms in the order of the SMILES: C7, C18, C1, C20, C13, O21, O2, C8, C5, C6, F9

---

C1: at (2.119, 0.104, -0.275)
N2: at (4.580, -2.199, 0.687)
C3: at (1.291, -1.315, 1.502)
C4: at (2.313, -0.943, 0.626)
C5: at (-2.396, 0.962, -0.572)
C6: at (-0.127, 0.399, 0.558)
C7: at (-2.140, 0.133, -1.790)
C8: at (0.901, 0.770, -0.307)
C9: at (0.081, -0.639, 1.466)
H10: at (-2.541, 0.633, -2.670)
O11: at (-1.609, 2.147, -0.406)
H12: at (-1.076, -0.033, -1.940)
C13: at (3.568, -1.635, 0.659)
H14: at (2.920, 0.391, -0.941)
H15: at (-3.441, 1.113, -0.320)
H16: at (-1.849, 1.308, 1.522)
H17: at (1.453, -2.122, 2.200)
C18: at (-1.439, 1.093, 0.540)
H19: at (-2.634, -0.833, -1.692)
H20: at (-0.710, -0.921, 2.149)
H21: at (0.738, 1.588, -0.993)

Bonds of each atom but hydrogen, with their lengths:
C1: C4 1.395, C8 1.389, H14 1.081
N2: C13 1.159
C3: C4 1.397, C9 1.386, H17 1.079
C4: C1 1.395, C3 1.397, C13 1.434
C5: C7 1.495, O11 1.432, H15 1.086, C18 1.473
C6: C8 1.394, C9 1.395, C18 1.484
C7: C5 1.495, H10 1.089, H12 1.087, H19 1.089
C8: C1 1.389, C6 1.394, H21 1.080
C9: C3 1.386, C6 1.395, H20 1.082
O11: C5 1.432, C18 1.426
C13: N2 1.159, C4 1.434
C18: C5 1.473, C6 1.484, O11 1.426, H16 1.086

Triple bond: N2#C13
Aromatic bonds: C1:C4, C1:C8, C3:C4, C3:C9, C6:C8, C6:C9

SMILES: C[C@@H]1O[C@@H]1c1ccc(C#N)cc1

Atoms in the order of the SMILES: C7, C5, O11, C18, C6, C8, C1, C4, C13, N2, C3, C9